## Geometry (calculated, gas phase, Å, at the energy minimum)

22
C7H10N4O
C -0.94 -0.93 1.20
N -0.49 -0.46 -3.46
N 1.75 0.28 3.19
C 1.04 0.44 1.92
H -0.43 1.42 -0.10
H -0.44 2.68 -2.27
C -0.34 -0.13 2.07
H 1.92 -0.70 3.37
H -0.69 -2.66 -1.29
H -0.47 1.34 -4.40
H 0.98 1.51 1.72
H -0.87 0.13 2.98
C -0.44 -0.49 -1.14
C -0.46 0.86 -3.43
H 2.66 0.72 3.13
H 1.53 -0.03 1.06
H -1.91 -1.38 1.39
N -0.36 -1.31 -0.03
N -0.48 -1.14 -2.31
C -0.43 0.92 -1.05
O -0.67 -2.65 -0.31
C -0.44 1.60 -2.24
SMILES: NC/C=C\N(O)c1cccnn1

10
C3H5FS
C -0.24 0.03 -0.65
H -1.17 -0.02 -1.19
C -0.00 -0.91 0.47
S -1.22 -0.73 1.81
H 1.00 -0.81 0.88
H -0.12 -1.95 0.15
F 0.46 1.80 -2.00
H -0.98 0.57 2.04
H 1.62 1.09 -0.51
C 0.66 0.94 -0.99
SMILES: F/C=C/CS

31
C10H17NO2Si
C 0.66 0.43 -2.76
H 1.32 0.58 -0.02
H -0.87 1.92 -2.65
C 0.14 1.59 1.43
H 1.19 -2.55 2.74
H 2.45 -0.39 -3.50
H 0.92 -2.33 -0.92
H 2.32 -1.63 1.75
H 0.61 2.32 -1.77
H -1.67 -0.47 2.76
C 1.36 -1.58 2.26
Si -0.01 -1.18 1.06
H 2.60 1.23 -2.61
H 1.42 -0.82 3.03
O 0.81 1.73 2.42
C -0.01 -2.39 -0.36
H -1.31 3.09 1.73
C -1.55 2.07 -0.09
H -1.41 0.16 -1.01
H -0.83 -2.21 -1.05
C -0.08 1.50 -2.02
N -0.97 2.36 1.13
C -1.67 -1.16 1.91
C 1.97 0.42 -2.96
H -0.12 -3.41 0.01
O -2.52 2.61 -0.55
C -0.72 0.97 -0.74
H 0.06 -0.40 -3.12
H -2.47 -0.86 1.23
H -1.91 -2.15 2.30
C 0.29 0.55 0.35
SMILES: C=CC[C@@H]1C(=O)NC(=O)[C@H]1[Si](C)(C)C